Computed bonds broken and formed (isolated molecules, 298.15 K, bond dissociation enthalpies in kJ/mol, ±2 kJ/mol):

CC(C)CC=CC[N+](=O)[O-] + N (ammonia) -> CC(C)CC=CN + C[N+](=O)[O-] (nitromethane)
Broken: C-C in CC(C)CC=CC[N+](=O)[O-] 425.3, N-H in N (ammonia) 448.6
Formed: C-N in CC(C)CC=CN 425.3, C-H in C[N+](=O)[O-] (nitromethane) 422.7
ΔH = 873.9 - 848.0 = 25.9 kJ/mol